Reaction energies (calculated, isolated molecules, 298.15 K, ±2 kJ/mol)

{"reaction": "O=C(NCBr)OCO + ammonia (N) → NCNC(=O)OCO + hydrogen bromide (Br)", "heat_of_reaction_kj_per_mol": 6}
{"reaction": "O=C(NCBr)OCO → O=COC(=O)NCBr + hydrogen ([H][H])", "heat_of_reaction_kj_per_mol": 61}
{"reaction": "O=C(NCBr)OCS + chlorine (ClCl) → O=C(NC(Cl)Br)OCS + hydrogen chloride (Cl)", "heat_of_reaction_kj_per_mol": -102}
{"reaction": "O=C(NCBr)OCS + chlorine (ClCl) → O=C(NCBr)OC(S)Cl + hydrogen chloride (Cl)", "heat_of_reaction_kj_per_mol": -104}